**Calculated conformers (gas phase, atoms numbered as in the SMILES, hydrogens last, machine-learned potential, ±0.1 kcal/mol)**

C#Cc1[nH]c([C@H](NC)n2nccn2)cc1[P@@](C)[C@@H](S)C(C)(C)C

conformer: shape | energy above the lowest (kcal/mol)
1: N4-C5-C6-N7 166°; C5-C6-N7-C8 175°; C5-C6-N9-N10 -85°; C14-C15-P16-C17 -25°; C15-P16-C18-S19 -45° | 0.00
2: N4-C5-C6-N7 -32°; C5-C6-N7-C8 175°; C5-C6-N9-N10 -103°; C14-C15-P16-C17 158°; C15-P16-C18-S19 -40° | 1.51
3: N4-C5-C6-N7 167°; C5-C6-N7-C8 175°; C5-C6-N9-N10 -84°; C14-C15-P16-C17 154°; C15-P16-C18-S19 -44° | 2.05

C=C(/C=C\c1ccc(Cl)cc1)CO

1: C1-C2-C3-C4 61°; C3-C4-C5-C6 37°; C1-C2-C12-O13 -119°; C2-C12-O13-H24 -62° | 0.00
2: C1-C2-C3-C4 -170°; C3-C4-C5-C6 -127°; C1-C2-C12-O13 -15°; C2-C12-O13-H24 -61° | 0.07
3: C1-C2-C3-C4 -163°; C3-C4-C5-C6 -132°; C1-C2-C12-O13 -15°; C2-C12-O13-H24 -60° | 0.08
4: C1-C2-C3-C4 41°; C3-C4-C5-C6 44°; C1-C2-C12-O13 115°; C2-C12-O13-H24 -59° | 0.35
5: C1-C2-C3-C4 -48°; C3-C4-C5-C6 -40°; C1-C2-C12-O13 -4°; C2-C12-O13-H24 -61° | 0.37

c1cnc2nnc3c(c2c1)OC[C@H]3CNc1ncc[nH]1

1: C12-C13-C14-N15 -180°; C13-C14-N15-C16 72°; C14-N15-C16-N17 13°; hydrogen bond N15-H···N6 2.28 Å | 0.00
2: C12-C13-C14-N15 180°; C13-C14-N15-C16 180°; C14-N15-C16-N17 -13°; hydrogen bond N15-H···N6 2.17 Å | 1.03
3: C12-C13-C14-N15 180°; C13-C14-N15-C16 177°; C14-N15-C16-N17 -13°; hydrogen bond N15-H···N6 2.18 Å | 1.04
4: C12-C13-C14-N15 179°; C13-C14-N15-C16 -175°; C14-N15-C16-N17 -13°; hydrogen bond N15-H···N6 2.17 Å | 1.17
5: C12-C13-C14-N15 -154°; C13-C14-N15-C16 -113°; C14-N15-C16-N17 -128°; hydrogen bond N20-H···N6 1.94 Å | 1.88

N#CN(N)[C@]1(C(N)=O)CCS1

1: C2-N3-N4-H12 149°; C2-N3-C5-C6 72°; N3-C5-C6-N7 -97°; C5-C6-N7-H14 167°; hydrogen bond N4-H···O8 2.28 Å | 0.00
2: C2-N3-N4-H12 72°; C2-N3-C5-C6 -52°; N3-C5-C6-N7 128°; C5-C6-N7-H14 -179° | 0.41
3: C2-N3-N4-H12 68°; C2-N3-C5-C6 -61°; N3-C5-C6-N7 -30°; C5-C6-N7-H14 12° | 2.18
4: C2-N3-N4-H12 -86°; C2-N3-C5-C6 -168°; N3-C5-C6-N7 121°; C5-C6-N7-H14 9°; hydrogen bond N4-H···O8 2.17 Å | 2.85
5: C2-N3-N4-H12 -91°; C2-N3-C5-C6 -52°; N3-C5-C6-N7 -42°; C5-C6-N7-H14 174° | 3.39

O=C(O)c1cc(C2CC2)on1

1: O1-C2-O3-H12 -180°; O1-C2-C4-C5 0°; C5-C6-C7-C8 145°; hydrogen bond O3-H···N11 2.12 Å | 0.00
2: O1-C2-O3-H12 -180°; O1-C2-C4-C5 0°; C5-C6-C7-C8 -64°; hydrogen bond O3-H···N11 2.12 Å | 0.76
3: O1-C2-O3-H12 180°; O1-C2-C4-C5 0°; C5-C6-C7-C8 -35°; hydrogen bond O3-H···N11 2.12 Å | 0.78
4: O1-C2-O3-H12 0°; O1-C2-C4-C5 0°; C5-C6-C7-C8 -66° | 1.50
5: O1-C2-O3-H12 0°; O1-C2-C4-C5 0°; C5-C6-C7-C8 33° | 1.55

CO/C(COC(C)=O)=N/Cc1ccc(C#N)cc1

1: C1-O2-C3-C4 180°; O2-C3-C4-O5 112°; C3-C4-O5-C6 122°; C4-O5-C6-C7 -179°; C3-N9-C10-C11 99° | 0.00
2: C1-O2-C3-C4 179°; O2-C3-C4-O5 -16°; C3-C4-O5-C6 -68°; C4-O5-C6-C7 177°; C3-N9-C10-C11 -100° | 1.21
3: C1-O2-C3-C4 -179°; O2-C3-C4-O5 33°; C3-C4-O5-C6 66°; C4-O5-C6-C7 -177°; C3-N9-C10-C11 -71° | 1.97
4: C1-O2-C3-C4 -180°; O2-C3-C4-O5 -30°; C3-C4-O5-C6 -66°; C4-O5-C6-C7 177°; C3-N9-C10-C11 73° | 2.02